# Tautomeric equilibria, calculated (gas phase, 298.15 K, from a machine-learned potential, ±3 kJ/mol)

| tautomer A | tautomer B | ΔH (A to B) (kJ/mol) | ΔG (A to B) (kJ/mol) | B at equilibrium (%) |
| --- | --- | --- | --- | --- |
| C=Cc1ccc2c(C(=O)O)c[nH]c2c1 | C=Cc1ccc2c(c1)N=CC2C(=O)O | 71 | 71 | <1 |
| C=Cc1ccc2c(C(=O)O)c[nH]c2c1 | C=Cc1ccc2c(c1)N=CC2=C(O)O | 122 | 120 | <1 |